Reaction thermochemistry, computed (gas phase, 298.15 K, from a machine-learned potential, ±0.6 kcal/mol):

reaction: type | heat of reaction (kcal/mol) | ΔG (kcal/mol)
O=C(NCO)OCCO = C=COC(=O)NCO + water, O: loss of water | 8.4 | -2.8
O=C(NCO)OCCl + water, O = NCO + O=C(O)OCCl: hydrolysis of the C(=O)-N bond | 7.4 | 6.3
O=C(NCO)OCO + water, O = O=C(O)NCO + OCO: hydrolysis of the C(=O)-O bond | 3.5 | 2.4
O=C(NCO)OCS + water, O = NCO + O=C(O)OCS: hydrolysis of the C(=O)-N bond | 8.9 | 7.7
O=C(NCS)OCBr + chlorine, ClCl = O=C(NC(S)Cl)OCBr + hydrogen chloride, Cl: chlorination of a saturated carbon | -24.4 | -23.8
O=C(NCS)OCCl + water, O = NCS + O=C(O)OCCl: hydrolysis of the C(=O)-N bond | 8.7 | 7.3
O=C(NCS)OCO + water, O = NCS + O=C(O)OCO: hydrolysis of the C(=O)-N bond | 8.3 | 7.1
O=C(NCS)OCS + water, O = O=C(O)NCS + OCS: hydrolysis of the C(=O)-O bond | 3.0 | 1.3